Computed positions (Å), relaxed molecules. Atoms in the order of the SMILES, hydrogens last

{"atoms": ["N", "C", "C", "O", "C", "C", "C", "N", "O", "H", "H", "H", "H", "H", "H"],
 "positions": [[-0.4, 2.141, 3.1], [0.306, 1.503, 2.446], [1.21, 0.712, 1.596], [0.511, -0.008, 0.602], [-0.076, 0.771, -0.357], [-0.705, 0.275, -1.423], [-0.912, -1.142, -1.814], [-0.396, -2.099, -1.001], [-1.515, -1.41, -2.838], [1.948, 1.379, 1.148], [1.726, -0.022, 2.208], [-0.011, 1.84, -0.189], [-1.135, 0.984, -2.112], [-0.585, -3.054, -1.24], [0.035, -1.868, -0.126]]}

Bonds of each atom but hydrogen, with their lengths:
N1: C2 1.155
C2: N1 1.155, C3 1.472
C3: C2 1.472, O4 1.412, H10 1.091, H11 1.086
O4: C3 1.412, C5 1.368
C5: O4 1.368, C6 1.333, H12 1.084
C6: C5 1.333, C7 1.484, H13 1.078
C7: C6 1.484, N8 1.358, O9 1.218
N8: C7 1.358, H14 1.002, H15 1.002
O9: C7 1.218

Double bonds: C5=C6, C7=O9
Triple bond: N1#C2

SMILES: N#CCO/C=C\C(N)=O

{"atoms": ["C", "O", "C", "C", "C", "C", "C", "C", "N", "O", "O", "C", "C", "C", "C", "C", "H", "H", "H", "H", "H", "H", "H", "H", "H", "H", "H", "H", "H"],
 "positions": [[3.065, -3.327, -0.732], [2.817, -2.086, -1.364], [1.74, -1.38, -0.933], [1.501, -0.173, -1.594], [0.428, 0.616, -1.229], [-0.434, 0.219, -0.202], [-1.571, 1.08, 0.203], [-2.817, 0.988, -0.282], [-3.262, 0.039, -1.281], [-4.467, 0.066, -1.522], [-2.463, -0.711, -1.821], [-1.328, 2.12, 1.229], [0.002, 2.836, 1.3], [-0.367, 1.862, 2.369], [-0.185, -0.979, 0.453], [0.894, -1.785, 0.095], [3.265, -3.194, 0.333], [2.224, -4.009, -0.862], [3.943, -3.738, -1.216], [2.166, 0.12, -2.393], [0.24, 1.542, -1.757], [-3.631, 1.615, 0.041], [-2.195, 2.718, 1.474], [0.764, 2.534, 0.597], [-0.031, 3.89, 1.527], [-0.655, 2.241, 3.336], [0.149, 0.914, 2.372], [-0.849, -1.304, 1.243], [1.053, -2.715, 0.618]]}

Bonds of each atom but hydrogen, with their lengths:
C1: O2 1.415, H17 1.092, H18 1.091, H19 1.084
O2: C1 1.415, C3 1.358
C3: O2 1.358, C4 1.397, C16 1.392
C4: C3 1.397, C5 1.381, H20 1.080
C5: C4 1.381, C6 1.398, H21 1.082
C6: C5 1.398, C7 1.483, C15 1.388
C7: C6 1.483, C8 1.340, C12 1.481
C8: C7 1.340, N9 1.448, H22 1.077
N9: C8 1.448, O10 1.229, O11 1.222
O10: N9 1.229
O11: N9 1.222
C12: C7 1.481, C13 1.512, C14 1.513, H23 1.081
C13: C12 1.512, C14 1.493, H24 1.080, H25 1.079
C14: C12 1.513, C13 1.493, H26 1.078, H27 1.079
C15: C6 1.388, C16 1.394, H28 1.082
C16: C3 1.392, C15 1.394, H29 1.079

Double bonds: C7=C8, N9=O10
Aromatic bonds: C3:C4, C3:C16, C4:C5, C5:C6, C6:C15, C15:C16

SMILES: COc1ccc(/C(=C\[N+](=O)[O-])C2CC2)cc1

{"atoms": ["C", "O", "C", "C", "C", "C", "C", "C", "C", "C", "C", "O", "O", "C", "C", "H", "H", "H", "H", "H", "H", "H", "H", "H", "H", "H", "H", "H", "H"],
 "positions": [[1.551, 4.92, -0.293], [2.082, 3.854, -1.055], [1.497, 2.636, -0.899], [2.036, 1.601, -1.664], [1.506, 0.328, -1.574], [0.438, 0.038, -0.713], [-0.094, -1.331, -0.659], [-0.518, -2.002, 0.422], [-0.471, -1.486, 1.83], [-1.043, -3.398, 0.257], [-2.498, -3.541, 0.626], [-3.249, -2.656, 0.939], [-2.889, -4.832, 0.556], [-0.099, 1.09, 0.026], [0.42, 2.382, -0.056], [2.142, 5.792, -0.546], [0.505, 5.104, -0.545], [1.635, 4.721, 0.777], [2.865, 1.819, -2.322], [1.93, -0.467, -2.174], [-0.118, -1.852, -1.612], [-0.155, -2.285, 2.504], [0.223, -0.656, 1.93], [-1.459, -1.162, 2.158], [-0.939, -3.744, -0.772], [-0.487, -4.104, 0.88], [-3.826, -4.844, 0.791], [-0.957, 0.913, 0.66], [-0.031, 3.169, 0.527]]}

Bonds of each atom but hydrogen, with their lengths:
C1: O2 1.414, H16 1.083, H17 1.092, H18 1.092
O2: C1 1.414, C3 1.360
C3: O2 1.360, C4 1.395, C15 1.391
C4: C3 1.395, C5 1.382, H19 1.081
C5: C4 1.382, C6 1.402, H20 1.082
C6: C5 1.402, C7 1.470, C14 1.393
C7: C6 1.470, C8 1.341, H21 1.086
C8: C7 1.341, C9 1.500, C10 1.501
C9: C8 1.500, H22 1.092, H23 1.087, H24 1.090
C10: C8 1.501, C11 1.508, H25 1.091, H26 1.093
C11: C10 1.508, O12 1.202, O13 1.351
O12: C11 1.202
O13: C11 1.351, H27 0.966
C14: C6 1.393, C15 1.395, H28 1.081
C15: C3 1.391, C14 1.395, H29 1.078

Double bonds: C7=C8, C11=O12
Aromatic bonds: C3:C4, C3:C15, C4:C5, C5:C6, C6:C14, C14:C15

SMILES: COc1ccc(/C=C(\C)CC(=O)O)cc1

{"atoms": ["C", "C", "C", "N", "C", "S", "N", "C", "C", "C", "C", "C", "N", "C", "C", "H", "H", "H", "H", "H", "H", "H", "H", "H", "H", "H"],
 "positions": [[-2.007, -0.895, 2.122], [-2.495, 0.309, 1.791], [-3.263, 1.162, 2.753], [-2.386, 0.9, 0.522], [-1.419, 0.801, -0.447], [-1.671, 1.531, -1.913], [-0.302, 0.14, -0.049], [0.88, -0.122, -0.758], [2.054, -0.215, -0.005], [3.257, -0.527, -0.613], [3.298, -0.748, -1.99], [4.541, -1.066, -2.628], [5.549, -1.326, -3.138], [2.124, -0.663, -2.739], [0.916, -0.358, -2.132], [-1.537, -1.555, 1.41], [-2.134, -1.248, 3.132], [-2.75, 2.108, 2.924], [-3.395, 0.648, 3.701], [-4.25, 1.391, 2.348], [-3.113, 1.544, 0.255], [-0.25, -0.051, 0.94], [2.021, -0.031, 1.06], [4.163, -0.592, -0.03], [2.157, -0.845, -3.804], [0.013, -0.297, -2.713]]}

Bonds of each atom but hydrogen, with their lengths:
C1: C2 1.341, H16 1.079, H17 1.077
C2: C1 1.341, C3 1.498, N4 1.404
C3: C2 1.498, H18 1.090, H19 1.086, H20 1.091
N4: C2 1.404, C5 1.373, H21 1.007
C5: N4 1.373, S6 1.657, N7 1.358
S6: C5 1.657
N7: C5 1.358, C8 1.403, H22 1.009
C8: N7 1.403, C9 1.398, C15 1.395
C9: C8 1.398, C10 1.384, H23 1.081
C10: C9 1.384, C11 1.395, H24 1.079
C11: C10 1.395, C12 1.433, C14 1.395
C12: C11 1.433, N13 1.159
N13: C12 1.159
C14: C11 1.395, C15 1.386, H25 1.081
C15: C8 1.395, C14 1.386, H26 1.075

Double bonds: C1=C2, C5=S6
Triple bond: C12#N13
Aromatic bonds: C8:C9, C8:C15, C9:C10, C10:C11, C11:C14, C14:C15

SMILES: C=C(C)NC(=S)Nc1ccc(C#N)cc1

{"atoms": ["N", "C", "O", "C", "C", "C", "C", "O", "S", "O", "O", "O", "H", "H", "H", "H", "H", "H", "H", "H", "H", "H", "H"],
 "positions": [[1.675, 0.156, 1.632], [1.473, -0.556, 0.509], [2.012, -0.256, -0.557], [0.56, -1.754, 0.628], [-0.912, -1.384, 0.879], [-1.714, -0.934, -0.344], [-1.094, 0.188, -1.151], [-0.618, 1.171, -0.205], [0.105, 2.466, -0.746], [0.75, 2.991, 0.404], [-0.794, 3.245, -1.507], [1.142, 1.888, -1.743], [2.064, 1.081, 1.531], [1.092, -0.004, 2.432], [0.668, -2.336, -0.285], [0.912, -2.367, 1.459], [-1.412, -2.258, 1.295], [-0.966, -0.607, 1.642], [-1.856, -1.776, -1.024], [-2.705, -0.63, -0.004], [-1.817, 0.655, -1.819], [-0.242, -0.163, -1.731], [1.679, 1.18, -1.297]]}

Bonds of each atom but hydrogen, with their lengths:
N1: C2 1.345, H13 1.009, H14 1.003
C2: N1 1.345, O3 1.232, C4 1.511
O3: C2 1.232
C4: C2 1.511, C5 1.538, H15 1.088, H16 1.091
C5: C4 1.538, C6 1.530, H17 1.089, H18 1.090
C6: C5 1.530, C7 1.515, H19 1.092, H20 1.091
C7: C6 1.515, O8 1.445, H21 1.090, H22 1.089
O8: C7 1.445, S9 1.579
S9: O8 1.579, O10 1.419, O11 1.412, O12 1.550
O10: S9 1.419
O11: S9 1.412
O12: S9 1.550, H23 0.994

Double bonds: C2=O3, S9=O10, S9=O11

SMILES: NC(=O)CCCCOS(=O)(=O)O

{"atoms": ["C", "S", "O", "O", "C", "C", "C", "C", "N", "O", "O", "C", "C", "H", "H", "H", "H", "H", "H", "H"],
 "positions": [[2.142, 2.266, -0.03], [1.938, 0.889, -1.116], [1.587, 1.396, -2.409], [3.063, 0.021, -0.943], [0.516, 0.06, -0.461], [0.692, -0.944, 0.485], [-0.421, -1.597, 0.998], [-1.674, -1.219, 0.541], [-2.856, -1.911, 1.082], [-2.667, -2.779, 1.918], [-3.95, -1.569, 0.659], [-1.864, -0.227, -0.408], [-0.748, 0.421, -0.919], [3.018, 2.799, -0.396], [2.312, 1.903, 0.979], [1.26, 2.897, -0.085], [1.69, -1.219, 0.794], [-0.331, -2.386, 1.727], [-2.862, 0.016, -0.736], [-0.846, 1.183, -1.678]]}

Bonds of each atom but hydrogen, with their lengths:
C1: S2 1.766, H14 1.089, H15 1.086, H16 1.086
S2: C1 1.766, O3 1.433, O4 1.431, C5 1.772
O3: S2 1.433
O4: S2 1.431
C5: S2 1.772, C6 1.391, C13 1.392
C6: C5 1.391, C7 1.389, H17 1.080
C7: C6 1.389, C8 1.386, H18 1.078
C8: C7 1.386, N9 1.473, C12 1.386
N9: C8 1.473, O10 1.220, O11 1.222
O10: N9 1.220
O11: N9 1.222
C12: C8 1.386, C13 1.388, H19 1.078
C13: C5 1.392, C12 1.388, H20 1.080

Double bonds: S2=O3, S2=O4, N9=O10
Aromatic bonds: C5:C6, C5:C13, C6:C7, C7:C8, C8:C12, C12:C13

SMILES: CS(=O)(=O)c1ccc([N+](=O)[O-])cc1